Isomers (computed, isolated molecules, 298.15 K)

**C13H18F3N3S (±1.3 kJ/mol)**

isomer: ΔH relative to the lowest isomer listed (kJ/mol)
CN[C@H]1CCCN(C(F)(F)F)[C@H]1CSc1cccnc1: 0.0
CN[C@H]1CCCN(C(F)(F)F)[C@@H]1CSc1cccnc1: 6.4

**C12H9F3N2O (±3 kJ/mol)**

NC(=O)c1ccc(-c2ccc(C(F)(F)F)cc2)[nH]1: 0.0
Nc1ccc(-c2ncccc2OC(F)(F)F)cc1: 86.1